**Heats of reaction (computed, isolated molecules, 298.15 K, ±2 kJ/mol)**

{"reaction": "COOC(=O)CCCl + C ⇌ CCCCl + COOC=O", "type": "exchange of groups with methane", "reaction_enthalpy_kj_per_mol": 37, "gibbs_energy_of_reaction_kj_per_mol": 28}
{"reaction": "COOC(=O)CCCl + C ⇌ CCCl + COOC(C)=O", "type": "exchange of groups with methane", "reaction_enthalpy_kj_per_mol": 7, "gibbs_energy_of_reaction_kj_per_mol": -5}
{"reaction": "COOC(=O)CCCl + ClCl ⇌ COOC(=O)CC(Cl)Cl + Cl", "type": "chlorination of a saturated carbon", "reaction_enthalpy_kj_per_mol": -110, "gibbs_energy_of_reaction_kj_per_mol": -107}
{"reaction": "COOC(=O)CCCl + ClCl ⇌ O=C(CCCl)OOCCl + Cl", "type": "chlorination of a saturated carbon", "reaction_enthalpy_kj_per_mol": -123, "gibbs_energy_of_reaction_kj_per_mol": -120}